Conformers, computed (gas phase, atoms numbered as in the SMILES, hydrogens last, machine-learned potential, ±0.004 eV)

COC(=O)[C@@]1([C@@H](CO)C(=O)O)C[C@H]1/C=C/c1nnco1

{"conformer": "1", "shape": "C1-O2-C3-O4 1°; O2-C3-C5-C6 8°; C3-C5-C6-C7 -75°; C5-C6-C7-O8 -165°; C6-C7-O8-H27 -67°; hydrogen bond O8-H···O10 2.14 Å", "energy_above_the_lowest_ev": 0.000}
{"conformer": "2", "shape": "C1-O2-C3-O4 0°; O2-C3-C5-C6 8°; C3-C5-C6-C7 -75°; C5-C6-C7-O8 -165°; C6-C7-O8-H27 -67°; hydrogen bond O8-H···O10 2.14 Å", "energy_above_the_lowest_ev": 0.054}
{"conformer": "3", "shape": "C1-O2-C3-O4 3°; O2-C3-C5-C6 15°; C3-C5-C6-C7 -73°; C5-C6-C7-O8 -155°; C6-C7-O8-H27 -68°", "energy_above_the_lowest_ev": 0.073}
{"conformer": "4", "shape": "C1-O2-C3-O4 3°; O2-C3-C5-C6 25°; C3-C5-C6-C7 -73°; C5-C6-C7-O8 -60°; C6-C7-O8-H27 178°", "energy_above_the_lowest_ev": 0.242}
{"conformer": "5", "shape": "C1-O2-C3-O4 0°; O2-C3-C5-C6 21°; C3-C5-C6-C7 162°; C5-C6-C7-O8 -74°; C6-C7-O8-H27 -174°", "energy_above_the_lowest_ev": 0.252}

COC(=O)[C@@]1([C@H](CO)C(=O)O)C[C@@H]1/C=C/c1nnco1

{"conformer": "1", "shape": "C1-O2-C3-O4 1°; O2-C3-C5-C6 -174°; C3-C5-C6-C7 71°; C5-C6-C7-O8 167°; C6-C7-O8-H27 65°; hydrogen bond O8-H···O10 2.10 Å", "energy_above_the_lowest_ev": 0.000}
{"conformer": "2", "shape": "C1-O2-C3-O4 1°; O2-C3-C5-C6 -177°; C3-C5-C6-C7 69°; C5-C6-C7-O8 163°; C6-C7-O8-H27 70°", "energy_above_the_lowest_ev": 0.041}
{"conformer": "3", "shape": "C1-O2-C3-O4 0°; O2-C3-C5-C6 -162°; C3-C5-C6-C7 78°; C5-C6-C7-O8 -56°; C6-C7-O8-H27 -63°", "energy_above_the_lowest_ev": 0.044}
{"conformer": "4", "shape": "C1-O2-C3-O4 0°; O2-C3-C5-C6 151°; C3-C5-C6-C7 49°; C5-C6-C7-O8 42°; C6-C7-O8-H27 -82°; hydrogen bond O8-H···O4 2.17 Å", "energy_above_the_lowest_ev": 0.125}
{"conformer": "5", "shape": "C1-O2-C3-O4 -5°; O2-C3-C5-C6 -4°; C3-C5-C6-C7 75°; C5-C6-C7-O8 -87°; C6-C7-O8-H27 50°; hydrogen bond O11-H···O8 1.78 Å", "energy_above_the_lowest_ev": 0.135}

CN(C)[C@@H]1CC[C@H](c2ccncc2)C1

{"conformer": "1", "shape": "C1-N2-C4-C5 177°; C6-C7-C8-C9 121°", "energy_above_the_lowest_ev": 0.000}
{"conformer": "2", "shape": "C1-N2-C4-C5 72°; C6-C7-C8-C9 119°", "energy_above_the_lowest_ev": 0.086}
{"conformer": "3", "shape": "C1-N2-C4-C5 54°; C6-C7-C8-C9 -52°", "energy_above_the_lowest_ev": 0.089}
{"conformer": "4", "shape": "C1-N2-C4-C5 66°; C6-C7-C8-C9 -109°", "energy_above_the_lowest_ev": 0.089}
{"conformer": "5", "shape": "C1-N2-C4-C5 71°; C6-C7-C8-C9 -165°", "energy_above_the_lowest_ev": 0.104}

O=C(N[C@@H]1CCC[C@@H]2CCS[C@@H]21)[C@@H]1CCCSC1

{"conformer": "1", "shape": "O1-C2-N3-C4 -3°; C2-N3-C4-C5 -87°; O1-C2-C13-C14 -8°; N3 on C4 equatorial; C9 on C8 equatorial; S11 on C12 axial; C2 on C13 axial", "energy_above_the_lowest_ev": 0.000}
{"conformer": "2", "shape": "O1-C2-N3-C4 11°; C2-N3-C4-C5 -161°; O1-C2-C13-C14 46°", "energy_above_the_lowest_ev": 0.090}
{"conformer": "3", "shape": "O1-C2-N3-C4 -7°; C2-N3-C4-C5 -92°; O1-C2-C13-C14 65°", "energy_above_the_lowest_ev": 0.116}
{"conformer": "4", "shape": "O1-C2-N3-C4 6°; C2-N3-C4-C5 -158°; O1-C2-C13-C14 68°", "energy_above_the_lowest_ev": 0.125}
{"conformer": "5", "shape": "O1-C2-N3-C4 9°; C2-N3-C4-C5 -157°; O1-C2-C13-C14 127°", "energy_above_the_lowest_ev": 0.175}

O=C(N[C@@H]1CCC[C@@H]2CCS[C@H]21)[C@H]1CCCSC1

{"conformer": "1", "shape": "O1-C2-N3-C4 3°; C2-N3-C4-C5 -81°; O1-C2-C13-C14 -64°; N3 on C4 equatorial; C9 on C8 equatorial; S11 on C12 equatorial; C2 on C13 equatorial", "energy_above_the_lowest_ev": 0.000}
{"conformer": "2", "shape": "O1-C2-N3-C4 -11°; C2-N3-C4-C5 68°; O1-C2-C13-C14 -39°; N3 on C4 equatorial; C9 on C8 equatorial; S11 on C12 equatorial; C2 on C13 equatorial", "energy_above_the_lowest_ev": 0.020}
{"conformer": "3", "shape": "O1-C2-N3-C4 -176°; C2-N3-C4-C5 65°; O1-C2-C13-C14 -72°; N3 on C4 equatorial; C9 on C8 equatorial; S11 on C12 equatorial; C2 on C13 equatorial", "energy_above_the_lowest_ev": 0.223}
{"conformer": "4", "shape": "O1-C2-N3-C4 5°; C2-N3-C4-C5 -77°; O1-C2-C13-C14 -64°", "energy_above_the_lowest_ev": 0.255}
{"conformer": "5", "shape": "O1-C2-N3-C4 3°; C2-N3-C4-C5 -88°; O1-C2-C13-C14 146°", "energy_above_the_lowest_ev": 0.283}

N#C[C@@H](N)CCF

{"conformer": "1", "shape": "C2-C3-N4-H9 -66°; C2-C3-C5-C6 169°; C3-C5-C6-F7 -64°", "energy_above_the_lowest_ev": 0.000}
{"conformer": "2", "shape": "C2-C3-N4-H9 57°; C2-C3-C5-C6 60°; C3-C5-C6-F7 60°", "energy_above_the_lowest_ev": 0.005}
{"conformer": "3", "shape": "C2-C3-N4-H9 66°; C2-C3-C5-C6 -53°; C3-C5-C6-F7 -63°", "energy_above_the_lowest_ev": 0.015}
{"conformer": "4", "shape": "C2-C3-N4-H9 58°; C2-C3-C5-C6 174°; C3-C5-C6-F7 -176°", "energy_above_the_lowest_ev": 0.063}
{"conformer": "5", "shape": "C2-C3-N4-H9 -176°; C2-C3-C5-C6 63°; C3-C5-C6-F7 63°", "energy_above_the_lowest_ev": 0.068}